Computed proton affinities of ON1CCC(Cl)CC1 (gas phase, 298.15 K, from a machine-learned potential, ±0.5 kcal/mol)

ion formed: atom; proton affinity (kcal/mol)
- O[NH+]1CCC(Cl)CC1: N; 215.6
- [OH2+]N1CCC(Cl)CC1: O; 187.2